**Conformers, computed (isolated molecules, atoms numbered as in the SMILES, hydrogens last, from a machine-learned potential, ±0.4 kJ/mol)**

Nc1ccc(/C=N\CC2CC2)cc1

| conformer | shape | relative energy (kJ/mol) |
| --- | --- | --- |
| 1 | H14-N1-C2-C3 158°; C4-C5-C6-N7 -34°; C6-N7-C8-C9 -151°; N7-C8-C9-C10 -37° | 0.00 |
| 2 | H14-N1-C2-C3 -25°; C4-C5-C6-N7 -35°; C6-N7-C8-C9 -146°; N7-C8-C9-C10 87° | 0.57 |
| 3 | H14-N1-C2-C3 26°; C4-C5-C6-N7 145°; C6-N7-C8-C9 -145°; N7-C8-C9-C10 86° | 0.58 |
| 4 | H14-N1-C2-C3 26°; C4-C5-C6-N7 -147°; C6-N7-C8-C9 -106°; N7-C8-C9-C10 -38° | 0.75 |
| 5 | H14-N1-C2-C3 -25°; C4-C5-C6-N7 -146°; C6-N7-C8-C9 -105°; N7-C8-C9-C10 -82° | 2.88 |

Nc1ccc(C/N=C/CCO)cc1

| conformer | shape | relative energy (kJ/mol) |
| --- | --- | --- |
| 1 | H14-N1-C2-C3 156°; C4-C5-C6-N7 -111°; C5-C6-N7-C8 120°; N7-C8-C9-C10 -6°; C8-C9-C10-O11 63°; hydrogen bond O11-H···N7 2.12 Å | 0.00 |
| 2 | H14-N1-C2-C3 -156°; C4-C5-C6-N7 63°; C5-C6-N7-C8 120°; N7-C8-C9-C10 -6°; C8-C9-C10-O11 62°; hydrogen bond O11-H···N7 2.11 Å | 0.04 |
| 3 | H14-N1-C2-C3 27°; C4-C5-C6-N7 -79°; C5-C6-N7-C8 -118°; N7-C8-C9-C10 -10°; C8-C9-C10-O11 62°; hydrogen bond O11-H···N7 2.09 Å | 0.75 |
| 4 | H14-N1-C2-C3 -156°; C4-C5-C6-N7 -57°; C5-C6-N7-C8 -120°; N7-C8-C9-C10 -9°; C8-C9-C10-O11 62°; hydrogen bond O11-H···N7 2.09 Å | 0.91 |
| 5 | H14-N1-C2-C3 -156°; C4-C5-C6-N7 34°; C5-C6-N7-C8 -176°; N7-C8-C9-C10 -10°; C8-C9-C10-O11 63°; hydrogen bond O11-H···N7 2.10 Å | 9.15 |

Nc1ccc(C/N=C/OC(F)(F)F)cc1

| conformer | shape | relative energy (kJ/mol) |
| --- | --- | --- |
| 1 | H16-N1-C2-C3 156°; C4-C5-C6-N7 42°; C5-C6-N7-C8 121°; N7-C8-O9-C10 0°; C8-O9-C10-F11 -61° | 0.00 |
| 2 | H16-N1-C2-C3 156°; C4-C5-C6-N7 29°; C5-C6-N7-C8 -120°; N7-C8-O9-C10 -1°; C8-O9-C10-F11 180° | 1.29 |
| 3 | H16-N1-C2-C3 27°; C4-C5-C6-N7 -52°; C5-C6-N7-C8 -120°; N7-C8-O9-C10 -180°; C8-O9-C10-F11 -61° | 2.74 |
| 4 | H16-N1-C2-C3 27°; C4-C5-C6-N7 -47°; C5-C6-N7-C8 -121°; N7-C8-O9-C10 178°; C8-O9-C10-F11 -179° | 2.83 |

Nc1ccc(C/N=C\Oc2ccccc2)cc1

| conformer | shape | relative energy (kJ/mol) |
| --- | --- | --- |
| 1 | H18-N1-C2-C3 -156°; C4-C5-C6-N7 -104°; C5-C6-N7-C8 81°; N7-C8-O9-C10 -155°; C8-O9-C10-C11 -136° | 0.00 |
| 2 | H18-N1-C2-C3 -156°; C4-C5-C6-N7 103°; C5-C6-N7-C8 -82°; N7-C8-O9-C10 159°; C8-O9-C10-C11 -42° | 0.05 |
| 3 | H18-N1-C2-C3 29°; C4-C5-C6-N7 -74°; C5-C6-N7-C8 -81°; N7-C8-O9-C10 156°; C8-O9-C10-C11 139° | 0.17 |
| 4 | H18-N1-C2-C3 -26°; C4-C5-C6-N7 -66°; C5-C6-N7-C8 -83°; N7-C8-O9-C10 -171°; C8-O9-C10-C11 -138° | 0.44 |
| 5 | H18-N1-C2-C3 27°; C4-C5-C6-N7 -69°; C5-C6-N7-C8 -81°; N7-C8-O9-C10 -173°; C8-O9-C10-C11 -133° | 0.61 |

Nc1ccc(C/N=C/c2ccc(Cl)cc2)cc1

| conformer | shape | relative energy (kJ/mol) |
| --- | --- | --- |
| 1 | H18-N1-C2-C3 -28°; C4-C5-C6-N7 59°; C5-C6-N7-C8 119°; N7-C8-C9-C10 -179° | 0.00 |
| 2 | H18-N1-C2-C3 156°; C4-C5-C6-N7 -61°; C5-C6-N7-C8 -121°; N7-C8-C9-C10 -2° | 0.00 |
| 3 | H18-N1-C2-C3 -27°; C4-C5-C6-N7 -122°; C5-C6-N7-C8 119°; N7-C8-C9-C10 -1° | 0.27 |
| 4 | H18-N1-C2-C3 -156°; C4-C5-C6-N7 25°; C5-C6-N7-C8 -120°; N7-C8-C9-C10 -1° | 0.80 |

Nc1ccc(C/N=C/c2ccc(F)cc2)cc1

| conformer | shape | relative energy (kJ/mol) |
| --- | --- | --- |
| 1 | H18-N1-C2-C3 156°; C4-C5-C6-N7 -123°; C5-C6-N7-C8 123°; N7-C8-C9-C10 2° | 0.00 |
| 2 | H18-N1-C2-C3 -26°; C4-C5-C6-N7 132°; C5-C6-N7-C8 -122°; N7-C8-C9-C10 -2° | 0.19 |
| 3 | H18-N1-C2-C3 -156°; C4-C5-C6-N7 42°; C5-C6-N7-C8 -118°; N7-C8-C9-C10 179° | 0.36 |
| 4 | H18-N1-C2-C3 -157°; C4-C5-C6-N7 -147°; C5-C6-N7-C8 -118°; N7-C8-C9-C10 180° | 0.69 |
| 5 | H18-N1-C2-C3 28°; C4-C5-C6-N7 -30°; C5-C6-N7-C8 -122°; N7-C8-C9-C10 -179° | 0.97 |